Calculated proton affinities of CC(=O)C(C)CC(N)=O (gas phase, 298.15 K, from a machine-learned potential, ±0.02 eV)

ion formed: atom; proton affinity (eV)
- CC(=O)C(C)CC(N)=[OH+]: O; 9.657